**Conformers of O/N=C/c1cc(/N=C/c2ccncn2)cc([C@H](O)c2cn[nH]n2)c1 (calculated, gas phase, atoms numbered as in the SMILES, hydrogens last, from a machine-learned potential, ±0.004 eV)**

conformer: shape | energy above the lowest (eV)
1: H25-O1-N2-C3 -180°; N2-C3-C4-C5 3°; C5-C6-N7-C8 -41°; N7-C8-C9-C10 1°; C15-C16-C17-O18 29°; hydrogen bond O18-H···N23 2.26 Å | 0.000
2: H25-O1-N2-C3 -180°; N2-C3-C4-C5 4°; C5-C6-N7-C8 -142°; N7-C8-C9-C10 -1°; C15-C16-C17-O18 34°; hydrogen bond O18-H···N23 2.24 Å | 0.003
3: H25-O1-N2-C3 -180°; N2-C3-C4-C5 -2°; C5-C6-N7-C8 142°; N7-C8-C9-C10 0°; C15-C16-C17-O18 -151°; hydrogen bond O18-H···N23 2.23 Å | 0.007
4: H25-O1-N2-C3 -180°; N2-C3-C4-C5 0°; C5-C6-N7-C8 -143°; N7-C8-C9-C10 0°; C15-C16-C17-O18 7° | 0.016
5: H25-O1-N2-C3 -180°; N2-C3-C4-C5 -177°; C5-C6-N7-C8 38°; N7-C8-C9-C10 -2°; C15-C16-C17-O18 -148°; hydrogen bond O18-H···N23 2.19 Å | 0.018